Conformers of O=C[C@@H](/C=C/[C@@H]1CO1)C(F)(F)F, computed (isolated molecules, atoms numbered as in the SMILES, hydrogens last, ±0.1 kcal/mol)

conformer  shape                                                                    ΔE (kcal/mol)
1          O1-C2-C3-C4 111°; C2-C3-C4-C5 -113°; C4-C5-C6-C7 69°; C2-C3-C9-F10 177°  0.00
2          O1-C2-C3-C4 11°; C2-C3-C4-C5 -127°; C4-C5-C6-C7 72°; C2-C3-C9-F10 176°   0.57
3          O1-C2-C3-C4 92°; C2-C3-C4-C5 113°; C4-C5-C6-C7 71°; C2-C3-C9-F10 179°    1.20
4          O1-C2-C3-C4 10°; C2-C3-C4-C5 120°; C4-C5-C6-C7 66°; C2-C3-C9-F10 176°    1.58
5          O1-C2-C3-C4 5°; C2-C3-C4-C5 -130°; C4-C5-C6-C7 -41°; C2-C3-C9-F10 -64°   1.93